Calculated tautomeric equilibria (isolated molecules, 298.15 K, ±2 kJ/mol)

| tautomer A | tautomer B | ΔH (A to B) (kJ/mol) | ΔG (A to B) (kJ/mol) | B at equilibrium (%) |
| --- | --- | --- | --- | --- |
| CC(=O)N(C)Cc1ccc(Cl)cc1 | C=C(O)N(C)Cc1ccc(Cl)cc1 | 101 | 104 | <1 |